Conformers, computed (gas phase, atoms numbered as in the SMILES, hydrogens last, machine-learned potential, ±0.004 eV)

**CN(c1cccc(N)c1NN)[C@H]1CC[C@H](C#N)S[C@@]1(NO)C(N)=O**

| conformer | shape | relative energy (eV) |
| --- | --- | --- |
| 1 | C1-N2-C3-C4 59°; C6-C7-N8-H31 161°; C7-C9-N10-N11 -110°; C9-N10-N11-H34 -23°; C1-N2-C12-C13 -28°; N2 on C12 equatorial; C16 on C15 equatorial; N20 on C19 equatorial; C22 on C19 axial | 0.000 |
| 2 | C1-N2-C3-C4 -71°; C6-C7-N8-H31 -19°; C7-C9-N10-N11 -63°; C9-N10-N11-H34 -73°; C1-N2-C12-C13 -21°; N2 on C12 equatorial; C16 on C15 equatorial; N20 on C19 equatorial; C22 on C19 axial | 0.134 |
| 3 | C1-N2-C3-C4 -25°; C6-C7-N8-H31 15°; C7-C9-N10-N11 106°; C9-N10-N11-H34 78°; C1-N2-C12-C13 -65°; N2 on C12 equatorial; C16 on C15 equatorial; N20 on C19 equatorial; C22 on C19 axial; hydrogen bond N23-H···O21 1.93 Å | 0.145 |
| 4 | C1-N2-C3-C4 84°; C6-C7-N8-H31 -20°; C7-C9-N10-N11 -57°; C9-N10-N11-H34 -78°; C1-N2-C12-C13 0°; N2 on C12 equatorial; C16 on C15 equatorial; N20 on C19 equatorial; C22 on C19 axial; hydrogen bond N10-H···O24 2.10 Å | 0.173 |
| 5 | C1-N2-C3-C4 -84°; C6-C7-N8-H31 22°; C7-C9-N10-N11 -71°; C9-N10-N11-H34 -9°; C1-N2-C12-C13 54° | 0.209 |

**CN(c1cccc(N)c1NN)[C@H]1CC[C@@H](C#N)S[C@@]1(NO)C(N)=O**

| conformer | shape | relative energy (eV) |
| --- | --- | --- |
| 1 | C1-N2-C3-C4 61°; C6-C7-N8-H31 -20°; C7-C9-N10-N11 -48°; C9-N10-N11-H34 -82°; C1-N2-C12-C13 -21°; hydrogen bond N23-H···O21 1.94 Å | 0.000 |
| 2 | C1-N2-C3-C4 87°; C6-C7-N8-H31 177°; C7-C9-N10-N11 -55°; C9-N10-N11-H34 168°; C1-N2-C12-C13 14°; N2 on C12 equatorial; C16 on C15 axial; N20 on C19 equatorial; C22 on C19 axial | 0.069 |
| 3 | C1-N2-C3-C4 32°; C6-C7-N8-H31 178°; C7-C9-N10-N11 -50°; C9-N10-N11-H34 170°; C1-N2-C12-C13 -71°; N2 on C12 equatorial; C16 on C15 axial; N20 on C19 equatorial; C22 on C19 axial; hydrogen bond N10-H···O21 2.11 Å | 0.099 |
| 4 | C1-N2-C3-C4 -30°; C6-C7-N8-H31 -21°; C7-C9-N10-N11 -61°; C9-N10-N11-H34 -70°; C1-N2-C12-C13 -46°; N2 on C12 equatorial; C16 on C15 axial; N20 on C19 equatorial; C22 on C19 axial | 0.172 |
| 5 | C1-N2-C3-C4 -23°; C6-C7-N8-H31 11°; C7-C9-N10-N11 68°; C9-N10-N11-H34 158°; C1-N2-C12-C13 -68°; N2 on C12 equatorial; C16 on C15 axial; N20 on C19 equatorial; C22 on C19 axial | 0.232 |

**O=C(C1CC1)[C@H](c1cnnnc1)[C@H](O)[C@]12CCS[C@H]1CCN2**

| conformer | shape | relative energy (eV) |
| --- | --- | --- |
| 1 | O1-C2-C3-C4 33°; O1-C2-C6-C7 103°; C2-C6-C7-C8 125°; C2-C6-C13-O14 50°; C6-C13-O14-H32 -49°; hydrogen bond O14-H···O1 1.91 Å | 0.000 |
| 2 | O1-C2-C3-C4 -36°; O1-C2-C6-C7 54°; C2-C6-C7-C8 -64°; C2-C6-C13-O14 -46°; C6-C13-O14-H32 -79°; hydrogen bond O14-H···N22 2.15 Å | 0.034 |
| 3 | O1-C2-C3-C4 38°; O1-C2-C6-C7 -120°; C2-C6-C7-C8 81°; C2-C6-C13-O14 43°; C6-C13-O14-H32 -171°; hydrogen bond O14-H···N22 2.05 Å | 0.064 |
| 4 | O1-C2-C3-C4 -41°; O1-C2-C6-C7 138°; C2-C6-C7-C8 149°; C2-C6-C13-O14 -157°; C6-C13-O14-H32 -150° | 0.117 |
| 5 | O1-C2-C3-C4 29°; O1-C2-C6-C7 33°; C2-C6-C7-C8 -16°; C2-C6-C13-O14 -173°; C6-C13-O14-H32 -166°; hydrogen bond O14-H···N22 1.93 Å | 0.146 |

**O=C(C1CC1)[C@H](c1cnnnc1)[C@H](O)[C@]12CCS[C@@H]1CCN2**

| conformer | shape | relative energy (eV) |
| --- | --- | --- |
| 1 | O1-C2-C3-C4 -27°; O1-C2-C6-C7 -107°; C2-C6-C7-C8 -86°; C2-C6-C13-O14 -27°; C6-C13-O14-H32 -171°; hydrogen bond O14-H···N22 2.05 Å | 0.000 |
| 2 | O1-C2-C3-C4 -20°; O1-C2-C6-C7 -96°; C2-C6-C7-C8 -69°; C2-C6-C13-O14 -45°; C6-C13-O14-H32 167° | 0.023 |
| 3 | O1-C2-C3-C4 -32°; O1-C2-C6-C7 104°; C2-C6-C7-C8 -52°; C2-C6-C13-O14 50°; C6-C13-O14-H32 -60°; hydrogen bond O14-H···O1 1.99 Å | 0.036 |
| 4 | O1-C2-C3-C4 41°; O1-C2-C6-C7 68°; C2-C6-C7-C8 134°; C2-C6-C13-O14 -55°; C6-C13-O14-H32 -55° | 0.072 |
| 5 | O1-C2-C3-C4 21°; O1-C2-C6-C7 -121°; C2-C6-C7-C8 78°; C2-C6-C13-O14 47°; C6-C13-O14-H32 -63° | 0.129 |